Calculated reaction energies (isolated molecules, 298.15 K, machine-learned potential, ±3 kJ/mol):

reaction	type	heat of reaction (kJ/mol)	ΔG (kJ/mol)	log10 K
Nc1ccc(C=CC[SiH3])cc1 + [H][H] = Nc1ccc(CCC[SiH3])cc1	hydrogenation of the C=C bond	-104	-67	11.7